**Calculated tautomeric equilibria (isolated molecules, 298.15 K, ±2 kJ/mol)**

tautomer A: tautomer B; ΔH (A to B) (kJ/mol); ΔG (A to B) (kJ/mol); B at equilibrium (%)
C=CC1=C(O)C(C#CC)CC1: C=CC1CCC(C#CC)C1=O; -13.8; -13.6; >99
CC#CC1CCC(=CC)C1=O: C=CC1CCC(C#CC)C1=O; 22.3; 24.1; <1
C=CC1CCC(C#CC)=C1O: C=CC1CCC(C#CC)C1=O; -13.9; -12.1; >99
CC#CC1=C(O)C(=CC)CC1: C=CC1CCC(C#CC)C1=O; 19.1; 23.6; <1
CC(C=[N+]([O-])O)C(F)(F)F: CC(C[N+](=O)[O-])C(F)(F)F; -47.9; -47.6; >99
C=C(O)N1CC(C(C)(C)C)CC1=O: CC(=O)N1CC(C(C)(C)C)CC1=O; -70.1; -72.9; >99
C=C(O)N1CC(C(C)(C)C)C=C1O: CC(=O)N1CC(C(C)(C)C)CC1=O; -189.3; -191.3; >99
CC(=O)N1CC(C(C)(C)C)C=C1O: CC(=O)N1CC(C(C)(C)C)CC1=O; -74.8; -76.2; >99
C=C(O)OCC(C=CO)Oc1ccccc1: CC(=O)OCC(CC=O)Oc1ccccc1; -147.5; -148.9; >99
CC(=O)OCC(C=CO)Oc1ccccc1: CC(=O)OCC(CC=O)Oc1ccccc1; -36.3; -38.6; >99
C=C(O)OCC(CC=O)Oc1ccccc1: CC(=O)OCC(CC=O)Oc1ccccc1; -111.7; -114.3; >99